# Conformers (calculated, isolated molecules, atoms numbered as in the SMILES, hydrogens last, from a machine-learned potential, ±0.004 eV)

## O/N=C\c1ccnc(CO[C@H]2CSc3scnc32)c1Br

| conformer | shape | ΔE (eV) |
| --- | --- | --- |
| 1 | H21-O1-N2-C3 -176°; N2-C3-C4-C5 -36°; N7-C8-C9-O10 108°; C8-C9-O10-C11 167°; C9-O10-C11-C12 177° | 0.000 |
| 2 | H21-O1-N2-C3 179°; N2-C3-C4-C5 42°; N7-C8-C9-O10 -114°; C8-C9-O10-C11 64°; C9-O10-C11-C12 150° | 0.011 |

## O/N=C/c1ccnc(Cc2ccon2)c1

| conformer | shape | ΔE (eV) |
| --- | --- | --- |
| 1 | H16-O1-N2-C3 180°; N2-C3-C4-C5 -2°; N7-C8-C9-C10 -90°; C8-C9-C10-C11 61° | 0.000 |
| 2 | H16-O1-N2-C3 -179°; N2-C3-C4-C5 1°; N7-C8-C9-C10 -90°; C8-C9-C10-C11 62° | 0.000 |
| 3 | H16-O1-N2-C3 180°; N2-C3-C4-C5 -2°; N7-C8-C9-C10 -98°; C8-C9-C10-C11 63° | 0.002 |
| 4 | H16-O1-N2-C3 180°; N2-C3-C4-C5 -179°; N7-C8-C9-C10 -78°; C8-C9-C10-C11 59° | 0.005 |